## Reaction energies, calculated (isolated molecules, 298.15 K, ±0.7 kcal/mol)

reaction,type,heat of reaction (kcal/mol),ΔG (kcal/mol)
CCC1CCCC(Br)N1 + C -> CC + CC1CCCC(Br)N1,exchange of groups with methane,2.3,1.6
CCC1CCCC(C#N)N1 + C -> C#N + CCC1CCCC(C)N1,exchange of groups with methane,7.8,7.5
CCC1CCCC(C(=O)O)N1 + ClCl -> CCC1CCCC(Cl)(C(=O)O)N1 + Cl,chlorination of a saturated carbon,-34.9,-34.4
CCC1CCCC(C(C)(C)C)N1 + C -> CC(C)C + CCC1CCCC(C)N1,exchange of groups with methane,2.7,0.5
CCC1CCCC(C(C)C)N1 + C -> CC + CC1CCCC(C(C)C)N1,exchange of groups with methane,2.4,1.6
CCC1CCCC(C(F)(F)F)N1 + ClCl -> CCC1NC(C(F)(F)F)CCC1Cl + Cl,chlorination of a saturated carbon,-30.3,-29.8
CCC1CCCC(C(N)=O)N1 + ClCl -> NC(=O)C1CCCC(CCCl)N1 + Cl,chlorination of a saturated carbon,-29.5,-28.3
CCC1CCCC(C)N1 + ClCl -> CCC1(Cl)CCCC(C)N1 + Cl,chlorination of a saturated carbon,-38.0,-37.1